Calculated heats of reaction (isolated molecules, 298.15 K, machine-learned potential, ±2 kJ/mol)

reaction: type | ΔH (kJ/mol)
NCC1CCCN1 + C (methane) ⇌ CC1CCCN1 + CN (methylamine): exchange of groups with methane | 23
NCC1CCCN1 + ClCl (chlorine) ⇌ NCC1NCCC1Cl + Cl (hydrogen chloride): chlorination of a saturated carbon | -130
NCC1CCCN1 + ClCl (chlorine) ⇌ NC(Cl)C1CCCN1 + Cl (hydrogen chloride): chlorination of a saturated carbon | -158